# Bond strengths of COC(C)(O)OC(F)(F)F, calculated (isolated molecules, 298.15 K, from a machine-learned potential, ±2 kJ/mol)

bond: radicals formed, bond dissociation enthalpy (kJ/mol)
C-O: [CH3] + CC([O])(O)OC(F)(F)F, 374.2
C-O: C[O] + C[C](O)OC(F)(F)F, 386.1
C-C: CO[C](O)OC(F)(F)F + [CH3], 383.5
C-O: CO[C](C)OC(F)(F)F + [OH], 425.7
C-O: CO[C](C)O + [O]C(F)(F)F, 429.1
C-O: COC(C)([O])O + F[C](F)F, 443.5
C-F: COC(C)(O)O[C](F)F + [F], 530.5
C-H: [CH2]OC(C)(O)OC(F)(F)F + [H], 411.2
C-H: [CH2]C(O)(OC)OC(F)(F)F + [H], 439.7
O-H: COC(C)([O])OC(F)(F)F + [H], 466.8